Electron affinities of radicals, computed (gas phase, 298.15 K, machine-learned potential, ±0.5 kcal/mol):

radical: anion | electron affinity (kcal/mol)
- COCC[CH]C(N)=O: COCC[CH-]C(N)=O | 35.9
- COCC[CH]C(C)=O: COCC[CH-]C(C)=O | 41.8
- COCC[CH]C=O: COCC[CH-]C=O | 42.7
- [CH2]C(=O)CCCOC: [CH2-]C(=O)CCCOC | 43.9
- COCCCC([NH])=O: COCCCC([NH-])=O | 66.6